**Conformers of O=C(O)C[C@H]1CC[C@@H](Br)CC1 (calculated, gas phase, atoms numbered as in the SMILES, hydrogens last, ±0.1 kcal/mol)**

{"conformer": "1", "shape": "O1-C2-O3-H12 1°; O1-C2-C4-C5 16°; C2-C4-C5-C6 70°; C4 on C5 equatorial; Br9 on C8 axial", "energy_above_the_lowest_kcal_per_mol": 0.00}
{"conformer": "2", "shape": "O1-C2-O3-H12 -1°; O1-C2-C4-C5 -12°; C2-C4-C5-C6 167°; C4 on C5 axial; Br9 on C8 equatorial", "energy_above_the_lowest_kcal_per_mol": 1.53}
{"conformer": "3", "shape": "O1-C2-O3-H12 0°; O1-C2-C4-C5 -105°; C2-C4-C5-C6 58°; C4 on C5 axial; Br9 on C8 equatorial", "energy_above_the_lowest_kcal_per_mol": 2.00}
{"conformer": "4", "shape": "O1-C2-O3-H12 -1°; O1-C2-C4-C5 85°; C2-C4-C5-C6 -65°; C4 on C5 axial; Br9 on C8 equatorial", "energy_above_the_lowest_kcal_per_mol": 5.11}